# Bond lengths and angles, computed (isolated molecules, atoms numbered as in the SMILES, hydrogens last)

## COC(CC(C)=O)(CP(C)C)OC

bond: length (Å)
C1-O2: 1.417
O2-C3: 1.407
C3-C4: 1.526
C4-C5: 1.516
C5-C6: 1.507
C5=O7: 1.210
C3-C8: 1.525
C8-P9: 1.849
P9-C10: 1.835
P9-C11: 1.835
C3-O12: 1.421
O12-C13: 1.417

angle: value (degrees)
C1-O2-C3: 115.6
O2-C3-C4: 104.7
O2-C3-C8: 113.1
O2-C3-O12: 110.6
C4-C3-C8: 113.8
C4-C3-O12: 110.4
C8-C3-O12: 104.4
C3-C4-C5: 116.9
C4-C5-C6: 114.5
C4-C5-O7: 123.8
C6-C5-O7: 121.8
C3-C8-P9: 114.6
C8-P9-C10: 97.7
C8-P9-C11: 100.8

## COC(CC(C)=O)(C[S@](C)=O)OC

bond: length (Å)
C1-O2: 1.419
O2-C3: 1.417
C3-C4: 1.535
C4-C5: 1.514
C5-C6: 1.502
C5=O7: 1.215
C3-C8: 1.525
C8-S9: 1.818
S9-C10: 1.794
S9=O11: 1.486
C3-O12: 1.398
O12-C13: 1.428

angle: value (degrees)
C1-O2-C3: 115.5
O2-C3-C4: 111.9
O2-C3-C8: 103.5
O2-C3-O12: 112.1
C4-C3-C8: 112.3
C4-C3-O12: 104.0
C8-C3-O12: 113.3
C3-C4-C5: 112.4
C4-C5-C6: 117.9
C4-C5-O7: 120.3
C6-C5-O7: 121.8
C3-C8-S9: 112.2
C8-S9-C10: 95.4
C8-S9-O11: 106.5

## COC(CC(C)=O)(OC)C(C)C

bond: length (Å)
C1-O2: 1.419
O2-C3: 1.415
C3-C4: 1.536
C4-C5: 1.516
C5-C6: 1.504
C5=O7: 1.213
C3-O8: 1.414
O8-C9: 1.417
C3-C10: 1.537
C10-C11: 1.526
C10-C12: 1.526

angle: value (degrees)
C1-O2-C3: 115.3
O2-C3-C4: 105.3
O2-C3-O8: 110.2
O2-C3-C10: 112.6
C4-C3-O8: 109.7
C4-C3-C10: 115.3
O8-C3-C10: 103.8
C3-C4-C5: 117.3
C4-C5-C6: 117.8
C4-C5-O7: 120.4
C6-C5-O7: 121.7
C3-O8-C9: 116.1
C3-C10-C11: 111.8
C3-C10-C12: 113.8

## COC(CC(C)=O)(OC)C(F)F

bond: length (Å)
C1-O2: 1.425
O2-C3: 1.393
C3-C4: 1.538
C4-C5: 1.523
C5-C6: 1.503
C5=O7: 1.211
C3-O8: 1.402
O8-C9: 1.423
C3-C10: 1.534
C10-F11: 1.355
C10-F12: 1.352

angle: value (degrees)
C1-O2-C3: 115.6
O2-C3-C4: 114.6
O2-C3-O8: 112.5
O2-C3-C10: 102.3
C4-C3-O8: 106.6
C4-C3-C10: 109.9
O8-C3-C10: 111.0
C3-C4-C5: 113.8
C4-C5-C6: 116.4
C4-C5-O7: 121.3
C6-C5-O7: 122.2
C3-O8-C9: 115.8
C3-C10-F11: 109.8
C3-C10-F12: 109.7

## COC(CC(C)=O)(OC)c1ccc(Cl)cc1

bond: length (Å)
C1-O2: 1.423
O2-C3: 1.396
C3-C4: 1.539
C4-C5: 1.518
C5-C6: 1.504
C5=O7: 1.212
C3-O8: 1.411
O8-C9: 1.421
C3-C10: 1.520
C10:C11: 1.394
C11:C12: 1.388
C12:C13: 1.390
C13-Cl14: 1.731
C13:C15: 1.387
C15:C16: 1.392
C16:C10: 1.391

angle: value (degrees)
C1-O2-C3: 115.6
O2-C3-C4: 113.4
O2-C3-O8: 111.7
O2-C3-C10: 106.4
C4-C3-O8: 103.7
C4-C3-C10: 110.2
O8-C3-C10: 111.6
C3-C4-C5: 112.5
C4-C5-C6: 117.4
C4-C5-O7: 120.6
C6-C5-O7: 122.0
C3-O8-C9: 114.1
C3-C10-C11: 119.1
C3-C10-C16: 121.4

## COC(CC(C)=O)(OC)c1ccncc1

bond: length (Å)
C1-O2: 1.423
O2-C3: 1.395
C3-C4: 1.539
C4-C5: 1.519
C5-C6: 1.504
C5=O7: 1.212
C3-O8: 1.410
O8-C9: 1.422
C3-C10: 1.520
C10:C11: 1.388
C11:C12: 1.392
C12:N13: 1.334
N13:C14: 1.337
C14:C15: 1.388
C15:C10: 1.392

angle: value (degrees)
C1-O2-C3: 115.5
O2-C3-C4: 113.7
O2-C3-O8: 111.9
O2-C3-C10: 106.4
C4-C3-O8: 103.8
C4-C3-C10: 109.7
O8-C3-C10: 111.5
C3-C4-C5: 112.7
C4-C5-C6: 117.3
C4-C5-O7: 120.5
C6-C5-O7: 122.1
C3-O8-C9: 114.0
C3-C10-C11: 122.0
C3-C10-C15: 119.9